**Enthalpies of homolysis, calculated (gas phase, 298.15 K, ±0.6 kcal/mol)**

CC(=O)OCNc1cccc(C(F)(F)F)c1:

bond: radicals formed | enthalpy of homolysis (kcal/mol)
- C-N: [CH2]OC(C)=O + [NH]c1cccc(C(F)(F)F)c1 | 79.6
- C-O: CC([O])=O + [CH2]Nc1cccc(C(F)(F)F)c1 | 85.5
- N-H: CC(=O)OC[N]c1cccc(C(F)(F)F)c1 + hydrogen atom ([H]) | 94.1
- C-C: methyl radical ([CH3]) + O=[C]OCNc1cccc(C(F)(F)F)c1 | 94.6
- C-H: CC(=O)O[CH]Nc1cccc(C(F)(F)F)c1 + hydrogen atom ([H]) | 97.9
- C-H: [CH2]C(=O)OCNc1cccc(C(F)(F)F)c1 + hydrogen atom ([H]) | 98.5
- C-O: acetyl radical (C[C]=O) + [O]CNc1cccc(C(F)(F)F)c1 | 102.3
- C-N: CC(=O)OC[NH] + FC(F)(F)c1c[c]ccc1 | 105.3
- C-C: CC(=O)OCNc1c[c]ccc1 + F[C](F)F | 110.7
- C-H: CC(=O)OCNc1c[c]cc(C(F)(F)F)c1 + hydrogen atom ([H]) | 113.2
- C-H: CC(=O)OCNc1[c]ccc(C(F)(F)F)c1 + hydrogen atom ([H]) | 113.2
- C-H: CC(=O)OCNc1[c]c(C(F)(F)F)ccc1 + hydrogen atom ([H]) | 114.0
- C-H: CC(=O)OCNc1cc[c]c(C(F)(F)F)c1 + hydrogen atom ([H]) | 115.2
- C-F: CC(=O)OCNc1cccc([C](F)F)c1 + fluorine atom ([F]) | 119.5

CC(=O)OCNc1cccc(C)c1:

- C-N: [CH2]OC(C)=O + Cc1cccc([NH])c1 | 77.8
- C-O: CC([O])=O + [CH2]Nc1cccc(C)c1 | 85.3
- C-H: [CH2]c1cccc(NCOC(C)=O)c1 + hydrogen atom ([H]) | 89.5
- N-H: CC(=O)OC[N]c1cccc(C)c1 + hydrogen atom ([H]) | 92.3
- C-C: methyl radical ([CH3]) + Cc1cccc(NCO[C]=O)c1 | 93.7
- C-H: CC(=O)O[CH]Nc1cccc(C)c1 + hydrogen atom ([H]) | 97.3
- C-H: [CH2]C(=O)OCNc1cccc(C)c1 + hydrogen atom ([H]) | 98.6
- C-O: acetyl radical (C[C]=O) + Cc1cccc(NC[O])c1 | 101.9
- C-C: CC(=O)OCNc1c[c]ccc1 + methyl radical ([CH3]) | 103.0
- C-N: CC(=O)OC[NH] + Cc1c[c]ccc1 | 104.1
- C-H: CC(=O)OCNc1c[c]cc(C)c1 + hydrogen atom ([H]) | 112.3
- C-H: CC(=O)OCNc1[c]c(C)ccc1 + hydrogen atom ([H]) | 112.4
- C-H: CC(=O)OCNc1[c]ccc(C)c1 + hydrogen atom ([H]) | 112.8
- C-H: CC(=O)OCNc1cc[c]c(C)c1 + hydrogen atom ([H]) | 113.6